# Effects of one substituent, calculated (gas phase, 298.15 K, ±2 kJ/mol)

## Addition of methanol to the carbonyl group with CO

| substituent | molecule | product | reaction enthalpy (kJ/mol) |
| --- | --- | --- | --- |
| methylthio | CSCC(=O)CN[N+](=O)[O-] | COC(O)(CN[N+](=O)[O-])CSC | -38.8 |
| nitro | O=C(CN[N+](=O)[O-])C[N+](=O)[O-] | COC(O)(CN[N+](=O)[O-])C[N+](=O)[O-] | -63.9 |
| acetoxy | CC(=O)OCC(=O)CN[N+](=O)[O-] | COC(O)(CN[N+](=O)[O-])COC(C)=O | -47.2 |
| methylsulfonyl | CS(=O)(=O)CC(=O)CN[N+](=O)[O-] | COC(O)(CN[N+](=O)[O-])CS(C)(=O)=O | -49.3 |
| H | CC(=O)CN[N+](=O)[O-] | COC(C)(O)CN[N+](=O)[O-] | -43.8 |

## Deprotonation enthalpy

| substituent | molecule | product | deprotonation enthalpy (kJ/mol) |
| --- | --- | --- | --- |
| isopropyl | CC(C)CC(=O)NCS(C)(=O)=O | CC(C)CC(=O)N[CH-]S(C)(=O)=O | 1509.4 |
| tert-butyl | CC(C)(C)CC(=O)NCS(C)(=O)=O | CC(C)(C)CC(=O)N[CH-]S(C)(=O)=O | 1509.1 |
| methylthio | CSCC(=O)NCS(C)(=O)=O | CSCC(=O)N[CH-]S(C)(=O)=O | 1494.2 |
| chloro | CS(=O)(=O)CNC(=O)CCl | CS(=O)(=O)[CH-]NC(=O)CCl | 1494.7 |
| bromo | CS(=O)(=O)CNC(=O)CBr | CS(=O)(=O)[CH-]NC(=O)CBr | 1485.1 |

## Proton affinity

| substituent | molecule | product | proton affinity (kJ/mol) |
| --- | --- | --- | --- |
| ethyl | CCCS(=O)(=O)NC | CCCS(=O)(=[OH+])NC | 823.3 |
| methoxy | CNS(=O)(=O)COC | CNS(=O)(=[OH+])COC | 808.9 |
| hydroxy | CNS(=O)(=O)CO | CNS(=O)(=[OH+])CO | 795.8 |
| nitro | CNS(=O)(=O)C[N+](=O)[O-] | CNS(=O)(=[OH+])C[N+](=O)[O-] | 763.5 |
| benzyl | CNS(=O)(=O)CCc1ccccc1 | CNS(=O)(=[OH+])CCc1ccccc1 | 843.6 |